Proton affinities, calculated (gas phase, 298.15 K, ±0.02 eV)

NC1C=COC=C1

ion formed: atom, proton affinity (eV)
[NH3+]C1C=COC=C1: N, 9.586
NC1C=C[OH+]C=C1: O, 7.650

C[Si](C)(C)CC(=O)CCC#N

C[Si](C)(C)CC(=[OH+])CCC#N: O, 8.861

CSc1ccnc(F)c1

CSc1cc[nH+]c(F)c1: N, 9.490
C[SH+]c1ccnc(F)c1: S, 8.104

CSCBr

C[SH+]CBr: S, 8.241

CC(C)(C)CC(=O)Cl

CC(C)(C)CC(=[OH+])Cl: O, 7.936

O=CCOc1cccc(C=O)c1

O=CCOc1cccc(C=[OH+])c1: O, 8.724
O=Cc1cccc(OCC=[OH+])c1: O, 8.186
O=CC[OH+]c1cccc(C=O)c1: O, 8.125

NC=CCC(N)=O

NC(=O)CC=C[NH3+]: N, 9.693

CC#CC(=S)CC(=O)O

CC#CC(=S)CC(O)=[OH+]: O, 8.921
CC#CC(=[SH+])CC(=O)O: S, 8.822

FC(F)(F)OC1CCC2COCSC2C1

FC(F)(F)OC1CCC2COC[SH+]C2C1: S, 8.744
FC(F)(F)OC1CCC2C[OH+]CSC2C1: O, 8.200

CNC1CCNC(Cl)C1

C[NH2+]C1CCNC(Cl)C1: N, 10.205
CNC1CC[NH2+]C(Cl)C1: N, 9.771

CC(C)(C)c1cscc1S

CC(C)(C)c1cscc1[SH2+]: S, 8.315